Bond strengths, calculated (gas phase, 298.15 K, machine-learned potential, ±0.02 eV)

CON1C(=O)CC(=O)NC1=O

{"bond": "C-O", "radicals_formed": "[CH3] + [O]N1C(=O)CC(=O)NC1=O", "bond_dissociation_enthalpy_ev": 2.931}
{"bond": "N-O", "radicals_formed": "C[O] + O=C1CC(=O)NC(=O)[N]1", "bond_dissociation_enthalpy_ev": 2.915}
{"bond": "C-H", "radicals_formed": "[CH2]ON1C(=O)CC(=O)NC1=O + [H]", "bond_dissociation_enthalpy_ev": 4.387}
{"bond": "C-H", "radicals_formed": "CON1C(=O)[CH]C(=O)NC1=O + [H]", "bond_dissociation_enthalpy_ev": 3.979}
{"bond": "N-H", "radicals_formed": "CON1C(=O)CC(=O)[N]C1=O + [H]", "bond_dissociation_enthalpy_ev": 5.159}

NC1CCC(N)CC1

{"bond": "C-N", "radicals_formed": "[NH2] + NC1CC[CH]CC1", "bond_dissociation_enthalpy_ev": 3.765}
{"bond": "N-H", "radicals_formed": "[NH]C1CCC(N)CC1 + [H]", "bond_dissociation_enthalpy_ev": 4.375}
{"bond": "C-H", "radicals_formed": "N[C]1CCC(N)CC1 + [H]", "bond_dissociation_enthalpy_ev": 3.957}
{"bond": "C-H", "radicals_formed": "NC1[CH]CC(N)CC1 + [H]", "bond_dissociation_enthalpy_ev": 4.321}

C=Cc1cccc(C=CCC2CC2)c1

{"bond": "C-C", "radicals_formed": "[CH]=C + [c]1cccc(C=CCC2CC2)c1", "bond_dissociation_enthalpy_ev": 5.017}
{"bond": "C-C", "radicals_formed": "C=Cc1c[c]ccc1 + [CH]=CCC1CC1", "bond_dissociation_enthalpy_ev": 5.060}
{"bond": "C-C", "radicals_formed": "[CH]=Cc1cccc(C=C)c1 + [CH2]C1CC1", "bond_dissociation_enthalpy_ev": 4.259}
{"bond": "C-C", "radicals_formed": "[CH2]C=Cc1cccc(C=C)c1 + [CH]1CC1", "bond_dissociation_enthalpy_ev": 3.446}
{"bond": "C-H", "radicals_formed": "[CH]=Cc1cccc(C=CCC2CC2)c1 + [H]", "bond_dissociation_enthalpy_ev": 4.808}
{"bond": "C-H", "radicals_formed": "C=[C]c1cccc(C=CCC2CC2)c1 + [H]", "bond_dissociation_enthalpy_ev": 4.472}
{"bond": "C-H", "radicals_formed": "C=Cc1[c]ccc(C=CCC2CC2)c1 + [H]", "bond_dissociation_enthalpy_ev": 4.879}
{"bond": "C-H", "radicals_formed": "C=Cc1c[c]cc(C=CCC2CC2)c1 + [H]", "bond_dissociation_enthalpy_ev": 4.876}
{"bond": "C-H", "radicals_formed": "C=Cc1cc[c]c(C=CCC2CC2)c1 + [H]", "bond_dissociation_enthalpy_ev": 4.871}
{"bond": "C-H", "radicals_formed": "C=Cc1cccc([C]=CCC2CC2)c1 + [H]", "bond_dissociation_enthalpy_ev": 4.521}
{"bond": "C-H", "radicals_formed": "C=Cc1cccc(C=[C]CC2CC2)c1 + [H]", "bond_dissociation_enthalpy_ev": 4.696}
{"bond": "C-H", "radicals_formed": "C=Cc1cccc(C=C[CH]C2CC2)c1 + [H]", "bond_dissociation_enthalpy_ev": 3.437}
{"bond": "C-H", "radicals_formed": "C=Cc1cccc(C=CC[C]2CC2)c1 + [H]", "bond_dissociation_enthalpy_ev": 4.629}
{"bond": "C-H", "radicals_formed": "C=Cc1cccc(C=CCC2[CH]C2)c1 + [H]", "bond_dissociation_enthalpy_ev": 4.722}
{"bond": "C-H", "radicals_formed": "C=Cc1[c]c(C=CCC2CC2)ccc1 + [H]", "bond_dissociation_enthalpy_ev": 4.873}

COC(=O)c1nc(SC)co1

{"bond": "C-O", "radicals_formed": "[CH3] + CSc1coc(C([O])=O)n1", "bond_dissociation_enthalpy_ev": 3.882}
{"bond": "C-O", "radicals_formed": "C[O] + CSc1coc([C]=O)n1", "bond_dissociation_enthalpy_ev": 4.373}
{"bond": "C-C", "radicals_formed": "CO[C]=O + CSc1co[c]n1", "bond_dissociation_enthalpy_ev": 4.691}
{"bond": "C-S", "radicals_formed": "COC(=O)c1n[c]co1 + C[S]", "bond_dissociation_enthalpy_ev": 4.011}
{"bond": "C-S", "radicals_formed": "COC(=O)c1nc([S])co1 + [CH3]", "bond_dissociation_enthalpy_ev": 2.931}
{"bond": "C-H", "radicals_formed": "[CH2]OC(=O)c1nc(SC)co1 + [H]", "bond_dissociation_enthalpy_ev": 4.314}
{"bond": "C-H", "radicals_formed": "[CH2]Sc1coc(C(=O)OC)n1 + [H]", "bond_dissociation_enthalpy_ev": 4.140}
{"bond": "C-H", "radicals_formed": "COC(=O)c1nc(SC)[c]o1 + [H]", "bond_dissociation_enthalpy_ev": 5.305}